# Calculated bond strengths of CC1OCCCS1 (gas phase, 298.15 K, some bonds left out, from a machine-learned potential, ±0.4 kcal/mol)

bond: radicals formed; bond dissociation enthalpy (kcal/mol)
- C-C: methyl radical ([CH3]) + [CH]1OCCCS1; 85.3
- C-H: C[C]1OCCCS1 + hydrogen atom ([H]); 91.9
- C-H: CC1OCC[CH]S1 + hydrogen atom ([H]); 93.4
- C-H: CC1OC[CH]CS1 + hydrogen atom ([H]); 99.7
- C-H: [CH2]C1OCCCS1 + hydrogen atom ([H]); 102.4